Computed reaction thermochemistry (gas phase, 298.15 K, machine-learned potential, ±0.9 kcal/mol)

reaction: type, heat of reaction (kcal/mol), ΔG (kcal/mol)
C=Cc1cc(C(C)=O)ccc1C(F)(F)F + ClCl = C=Cc1cc(C(C)=O)cc(Cl)c1C(F)(F)F + Cl: chlorination of the aromatic ring, -21.9, -21.1